Electron affinities of radicals (computed, isolated molecules, 298.15 K, from a machine-learned potential, ±0.6 kcal/mol)

| radical | anion | electron affinity (kcal/mol) |
| --- | --- | --- |
| CC(C)(C)N1CCN([O])CC1 | CC(C)(C)N1CCN([O-])CC1 | 14.2 |
| C#CC1CC[C](C(=O)OC)CC1 | C#CC1CC[C-](C(=O)OC)CC1 | 37.0 |
| CC(=O)[N]N1CCC(OC(C)=O)C1 | CC(=O)[N-]N1CCC(OC(C)=O)C1 | 43.0 |
| [CH2]C(=O)NN1CCC(OC(C)=O)C1 | [CH2-]C(=O)NN1CCC(OC(C)=O)C1 | 43.8 |
| [CH2]C(=O)OC1CCN(NC(C)=O)C1 | [CH2-]C(=O)OC1CCN(NC(C)=O)C1 | 50.6 |
| [CH2]C(=O)NC=CC(=C)CF | C=C(C=CNC([CH2-])=O)CF | 50.7 |
| [S]c1ccc2cccc(Cc3ccccc3)c2c1 | [S-]c1ccc2cccc(Cc3ccccc3)c2c1 | 58.1 |
| [CH2]S(=O)(=O)c1ccc2nc(C(N)=O)[nH]c2c1 | [CH2-]S(=O)(=O)c1ccc2nc(C(N)=O)[nH]c2c1 | 58.2 |
| C=C(C=C[N]C(C)=O)CF | C=C(C=C[N-]C(C)=O)CF | 59.7 |
| [O]CCC(CO)C1CC1 | [O-]CCC(CO)C1CC1 | 61.2 |
| [O]CC(CCO)C1CC1 | [O-]CC(CCO)C1CC1 | 63.0 |
| [C]#CC1CCC(C(=O)OC)CC1 | [C-]#CC1CCC(C(=O)OC)CC1 | 69.5 |
| CS(=O)(=O)c1ccc2nc(C([NH])=O)[nH]c2c1 | CS(=O)(=O)c1ccc2nc(C([NH-])=O)[nH]c2c1 | 86.7 |
| CS(=O)(=O)c1ccc2c(c1)[N]C(C(N)=O)=N2 | CS(=O)(=O)c1ccc2nc(C(N)=O)[n-]c2c1 | 96.4 |